## Tautomers, computed (isolated molecules, 298.15 K, ±0.3 kcal/mol)

tautomer A: tautomer B | ΔH (A to B) (kcal/mol) | ΔG (A to B) (kcal/mol) | B at equilibrium (%)
- Oc1csc(O)n1: O=C1CSC(O)=N1 | -7.0 | -7.1 | >99
- Oc1csc(O)n1: O=c1[nH]c(O)cs1 | -4.4 | -4.7 | >99
- Oc1csc(O)n1: O=C1N=C(O)CS1 | -10.2 | -10.2 | >99
- Oc1csc(O)n1: O=C1CSC(=O)N1 | -23.1 | -23.3 | >99
- Oc1csc(S)n1: Oc1csc(=S)[nH]1 | 1.2 | 1.7 | 6
- Oc1csc(S)n1: OC1=NC(=S)SC1 | -0.4 | 0.3 | 39
- Oc1csc(S)n1: O=C1CSC(S)=N1 | -3.3 | -3.2 | >99
- Oc1csc(S)n1: O=C1CSC(=S)N1 | -15.0 | -14.5 | >99